## Conformers, calculated (isolated molecules, atoms numbered as in the SMILES, hydrogens last, machine-learned potential, ±0.1 kcal/mol)

### C#CC/N=C/CO

conformer	shape	energy above the lowest (kcal/mol)
1	C2-C3-N4-C5 118°; N4-C5-C6-O7 -1°; C5-C6-O7-H14 2°; hydrogen bond O7-H···N4 2.04 Å	0.00
2	C2-C3-N4-C5 119°; N4-C5-C6-O7 123°; C5-C6-O7-H14 -67°	2.98
3	C2-C3-N4-C5 -117°; N4-C5-C6-O7 125°; C5-C6-O7-H14 -68°	3.13
4	C2-C3-N4-C5 115°; N4-C5-C6-O7 -137°; C5-C6-O7-H14 -83°	4.34

### C#CC/N=C/Cc1ccccc1

conformer	shape	energy above the lowest (kcal/mol)
1	C2-C3-N4-C5 -116°; N4-C5-C6-C7 -114°; C5-C6-C7-C8 61°	0.00
2	C2-C3-N4-C5 119°; N4-C5-C6-C7 -117°; C5-C6-C7-C8 -108°	0.18
3	C2-C3-N4-C5 115°; N4-C5-C6-C7 -122°; C5-C6-C7-C8 -101°	0.23

### C#CC/N=C\Cc1ccccc1

conformer	shape	energy above the lowest (kcal/mol)
1	C2-C3-N4-C5 -77°; N4-C5-C6-C7 133°; C5-C6-C7-C8 -76°	0.00
2	C2-C3-N4-C5 -67°; N4-C5-C6-C7 -145°; C5-C6-C7-C8 -106°	0.30
3	C2-C3-N4-C5 -66°; N4-C5-C6-C7 -149°; C5-C6-C7-C8 94°	0.32